Computed conformers (gas phase, atoms numbered as in the SMILES, hydrogens last, ±0.1 kcal/mol)

**C=Cc1cc(CCl)no1**

conformer,shape,relative energy (kcal/mol)
1,C1-C2-C3-C4 180°; C4-C5-C6-Cl7 59°,0.00
2,C1-C2-C3-C4 0°; C4-C5-C6-Cl7 57°,0.80

**CCO[C@@H]1CCN[C@@H](C)[C@H]1O**

conformer,shape,relative energy (kcal/mol)
1,C1-C2-O3-C4 -178°; C2-O3-C4-C5 -152°; C8-C10-O11-H28 37°; O3 on C4 axial; C9 on C8 equatorial; O11 on C10 axial; hydrogen bond O11-H···N7 2.24 Å,0.00
2,C1-C2-O3-C4 -84°; C2-O3-C4-C5 -89°; C8-C10-O11-H28 36°; O3 on C4 axial; C9 on C8 equatorial; O11 on C10 axial; hydrogen bond O11-H···N7 2.22 Å,0.70
3,C1-C2-O3-C4 180°; C2-O3-C4-C5 -154°; C8-C10-O11-H28 -174°; O3 on C4 axial; C9 on C8 equatorial; O11 on C10 axial,4.88
4,C1-C2-O3-C4 84°; C2-O3-C4-C5 -150°; C8-C10-O11-H28 -173°; O3 on C4 axial; C9 on C8 equatorial; O11 on C10 axial,5.80
5,C1-C2-O3-C4 -179°; C2-O3-C4-C5 -167°; C8-C10-O11-H28 51°,6.60